# Acidities of C=CC(OC#N)C(=O)OC, calculated (isolated molecules, 298.15 K, from a machine-learned potential, ±0.02 eV)

ion formed	atom	deprotonation enthalpy (eV)
C=C[C-](OC#N)C(=O)OC	C	14.707